**Conformers, calculated (gas phase, atoms numbered as in the SMILES, hydrogens last, machine-learned potential, ±0.4 kJ/mol)**

CC#C[C@@H]1N[C@@H]1CC(=O)O:

conformer	shape	energy above the lowest (kJ/mol)
1	N5-C6-C7-C8 86°; C6-C7-C8-O9 14°; C7-C8-O10-H19 -179°	0.0
2	N5-C6-C7-C8 86°; C6-C7-C8-O9 14°; C7-C8-O10-H19 -179°	0.0
3	N5-C6-C7-C8 62°; C6-C7-C8-O9 131°; C7-C8-O10-H19 7°; hydrogen bond O10-H···N5 1.91 Å	0.0
4	N5-C6-C7-C8 62°; C6-C7-C8-O9 131°; C7-C8-O10-H19 6°; hydrogen bond O10-H···N5 1.91 Å	0.0
5	N5-C6-C7-C8 -163°; C6-C7-C8-O9 -7°; C7-C8-O10-H19 179°	0.8

CC#C[C@@H]1N[C@H]1CC(=O)O:

conformer	shape	energy above the lowest (kJ/mol)
1	N5-C6-C7-C8 38°; C6-C7-C8-O9 144°; C7-C8-O10-H19 9°; hydrogen bond O10-H···N5 1.77 Å	0.0
2	N5-C6-C7-C8 -86°; C6-C7-C8-O9 -13°; C7-C8-O10-H19 179°	1.3
3	N5-C6-C7-C8 -64°; C6-C7-C8-O9 -131°; C7-C8-O10-H19 -6°; hydrogen bond O10-H···N5 1.91 Å	2.0
4	N5-C6-C7-C8 159°; C6-C7-C8-O9 4°; C7-C8-O10-H19 -179°	3.5
5	N5-C6-C7-C8 -78°; C6-C7-C8-O9 147°; C7-C8-O10-H19 -178°	5.2

O=S(=O)(N[C@@H]1CCC[C@@H]2CN[C@@H]21)C1CCC1:

conformer	shape	energy above the lowest (kJ/mol)
1	O1-S2-N4-C5 -2°; S2-N4-C5-C6 -157°; O1-S2-C13-C14 -55°	0.0
2	O1-S2-N4-C5 -4°; S2-N4-C5-C6 -157°; O1-S2-C13-C14 64°	0.1
3	O1-S2-N4-C5 -146°; S2-N4-C5-C6 -156°; O1-S2-C13-C14 59°	2.2
4	O1-S2-N4-C5 -9°; S2-N4-C5-C6 -156°; O1-S2-C13-C14 49°	12.0
5	O1-S2-N4-C5 34°; S2-N4-C5-C6 -166°; O1-S2-C13-C14 180°	12.4

O=S(=O)(N[C@@H]1CCC[C@H]2CN[C@@H]21)C1CCC1:

conformer	shape	energy above the lowest (kJ/mol)
1	O1-S2-N4-C5 145°; S2-N4-C5-C6 -103°; O1-S2-C13-C14 60°; N4 on C5 axial; C10 on C9 equatorial; N11 on C12 equatorial	0.0
2	O1-S2-N4-C5 161°; S2-N4-C5-C6 -112°; O1-S2-C13-C14 63°; N4 on C5 axial; C10 on C9 equatorial; N11 on C12 equatorial	0.3
3	O1-S2-N4-C5 174°; S2-N4-C5-C6 -86°; O1-S2-C13-C14 -58°; hydrogen bond N4-H···N11 2.26 Å	8.7
4	O1-S2-N4-C5 31°; S2-N4-C5-C6 -103°; O1-S2-C13-C14 -172°	15.0

O=S(=O)(N[C@@H]1CCC[C@H]2CN[C@H]21)C1CCC1:

conformer	shape	energy above the lowest (kJ/mol)
1	O1-S2-N4-C5 -154°; S2-N4-C5-C6 -154°; O1-S2-C13-C14 60°	0.0
2	O1-S2-N4-C5 -144°; S2-N4-C5-C6 -152°; O1-S2-C13-C14 180°	0.3
3	O1-S2-N4-C5 -142°; S2-N4-C5-C6 -153°; O1-S2-C13-C14 -57°	0.4
4	O1-S2-N4-C5 -43°; S2-N4-C5-C6 173°; O1-S2-C13-C14 -72°	7.2
5	O1-S2-N4-C5 67°; S2-N4-C5-C6 -63°; O1-S2-C13-C14 180°	7.9

O=C(O)CC1=CCC[C@@H]1c1ccc(F)cc1:

conformer	shape	energy above the lowest (kJ/mol)
1	O1-C2-O3-H17 0°; O1-C2-C4-C5 2°; C2-C4-C5-C6 -119°; C8-C9-C10-C11 -59°	0.0
2	O1-C2-O3-H17 0°; O1-C2-C4-C5 -39°; C2-C4-C5-C6 98°; C8-C9-C10-C11 121°	6.1
3	O1-C2-O3-H17 -3°; O1-C2-C4-C5 103°; C2-C4-C5-C6 121°; C8-C9-C10-C11 110°	6.6
4	O1-C2-O3-H17 1°; O1-C2-C4-C5 36°; C2-C4-C5-C6 4°; C8-C9-C10-C11 -66°	7.5